## Calculated vibrations (isolated molecules, harmonic)

### COCC(=O)/C=C\CCO, C7H12O3

Frequencies (harmonic, cm-1): 33, 56, 107, 130, 138, 152, 200, 238, 270, 360, 392, 416, 477, 516, 527, 629, 662, 782, 826, 872, 935, 965, 1009, 1010, 1034, 1108, 1120, 1144, 1186, 1198, 1220, 1233, 1272, 1275, 1310, 1356, 1371, 1386, 1445, 1463, 1469, 1487, 1493, 1504, 1513, 1529, 1667, 1730, 3003, 3009, 3026, 3049, 3064, 3068, 3089, 3108, 3149, 3149, 3194, 3727
Zero-point energy: 117.0 kcal/mol
Entropy at 298.15 K (vibrations below 60 cm^-1 counted as 60): 436.6 J/(mol K)
Rotational constants (GHz): 2.838, 0.686, 0.616

### COCC(=O)/C=C\CCl, C6H9ClO2

Frequencies (harmonic, cm-1): 10, 49, 74, 130, 145, 174, 234, 243, 359, 385, 428, 506, 593, 658, 738, 774, 865, 931, 964, 1016, 1021, 1060, 1142, 1185, 1188, 1211, 1232, 1249, 1279, 1309, 1371, 1439, 1469, 1478, 1488, 1505, 1514, 1666, 1741, 3004, 3027, 3064, 3090, 3095, 3150, 3167, 3181, 3201
Zero-point energy: 89.8 kcal/mol
Entropy at 298.15 K (vibrations below 60 cm^-1 counted as 60): 426.5 J/(mol K)
Rotational constants (GHz): 2.768, 0.573, 0.527

### COCC(=O)/C=C/C[N+](=O)[O-], C6H9NO4

Frequencies (harmonic, cm-1): 21, 26, 45, 83, 91, 107, 143, 215, 230, 290, 349, 376, 474, 492, 569, 616, 667, 738, 835, 878, 943, 992, 1022, 1024, 1028, 1119, 1155, 1189, 1196, 1228, 1242, 1260, 1300, 1330, 1365, 1398, 1405, 1477, 1479, 1496, 1502, 1519, 1619, 1687, 1759, 2992, 3006, 3037, 3066, 3086, 3151, 3175, 3192, 3213
Zero-point energy: 97.1 kcal/mol
Entropy at 298.15 K (vibrations below 60 cm^-1 counted as 60): 464.6 J/(mol K)
Rotational constants (GHz): 2.247, 0.418, 0.370

### COC/C=C/C(=O)CBr, C6H9BrO2

Frequencies (harmonic, cm-1): 37, 46, 78, 98, 117, 179, 222, 236, 251, 327, 409, 524, 595, 663, 711, 822, 882, 926, 958, 996, 1049, 1064, 1100, 1175, 1188, 1208, 1230, 1247, 1270, 1316, 1344, 1423, 1466, 1480, 1500, 1502, 1520, 1694, 1750, 2963, 2987, 2999, 3056, 3102, 3147, 3168, 3192, 3206
Zero-point energy: 89.2 kcal/mol
Entropy at 298.15 K (vibrations below 60 cm^-1 counted as 60): 441.6 J/(mol K)
Rotational constants (GHz): 1.754, 0.455, 0.376

### COC/C=C\C(=O)CBr, C6H9BrO2

Frequencies (harmonic, cm-1): 21, 53, 99, 107, 120, 154, 240, 253, 321, 357, 451, 464, 572, 667, 716, 788, 851, 919, 976, 1007, 1049, 1061, 1097, 1173, 1189, 1215, 1224, 1244, 1252, 1256, 1376, 1452, 1467, 1476, 1489, 1500, 1517, 1672, 1739, 2993, 2999, 3023, 3055, 3101, 3145, 3172, 3191, 3195
Zero-point energy: 89.3 kcal/mol
Entropy at 298.15 K (vibrations below 60 cm^-1 counted as 60): 435.4 J/(mol K)
Rotational constants (GHz): 3.546, 0.351, 0.338

### COC/C=C/C(=O)CC(C)(C)C, C10H18O2

Frequencies (harmonic, cm-1): 30, 46, 70, 81, 120, 146, 154, 225, 227, 251, 256, 260, 268, 282, 318, 333, 372, 397, 400, 478, 547, 600, 745, 778, 782, 912, 915, 922, 950, 956, 964, 982, 1000, 1044, 1050, 1065, 1068, 1109, 1174, 1186, 1189, 1235, 1249, 1271, 1296, 1304, 1320, 1324, 1393, 1400, 1400, 1423, 1426, 1446, 1480, 1485, 1494, 1499, 1501, 1501, 1510, 1516, 1520, 1531, 1694, 1755, 2962, 2986, 2998, 3000, 3020, 3025, 3030, 3036, 3055, 3091, 3094, 3096, 3103, 3138, 3140, 3145, 3165, 3196
Zero-point energy: 165.7 kcal/mol
Entropy at 298.15 K (vibrations below 60 cm^-1 counted as 60): 503.1 J/(mol K)
Rotational constants (GHz): 2.273, 0.320, 0.301